Relaxed molecules, calculated positions (Å). Atoms in the order of the SMILES, hydrogens last

**O=C/C=C(\O)CC1CC1**

atom x y z
O1 1.65 -3.42 -0.51
C2 0.58 -3.04 -0.01
C3 0.14 -1.67 -0.01
C4 0.91 -0.70 -0.58
O5 2.08 -0.98 -1.14
C6 0.56 0.75 -0.64
C7 -0.83 1.09 -0.18
C8 -1.10 2.48 0.33
C9 -1.09 1.32 1.28
H10 -0.08 -3.78 0.45
H11 -0.80 -1.42 0.45
H12 2.21 -1.95 -1.04
H13 0.72 1.07 -1.67
H14 1.29 1.29 -0.04
H15 -1.63 0.63 -0.75
H16 -2.04 2.94 0.09
H17 -0.26 3.16 0.36
H18 -2.04 0.99 1.68
H19 -0.26 1.22 1.95

**C#C[C@H]1CC[C@H]([S@](C)=O)C1**

atom x y z
C1 -3.66 2.01 -0.12
C2 -2.55 1.54 -0.21
C3 -1.22 0.95 -0.27
C4 -0.27 1.42 0.83
C5 0.90 0.43 0.72
C6 0.25 -0.90 0.29
S7 1.06 -1.60 -1.18
C8 2.68 -1.88 -0.45
O9 1.23 -0.49 -2.15
C10 -1.21 -0.57 -0.08
H11 -4.63 2.44 -0.06
H12 -0.77 1.18 -1.24
H13 -0.77 1.33 1.79
H14 0.05 2.46 0.70
H15 1.57 0.77 -0.07
H16 1.46 0.34 1.64
H17 0.31 -1.67 1.05
H18 3.07 -0.94 -0.07
H19 3.32 -2.26 -1.24
H20 2.59 -2.62 0.35
H21 -1.87 -0.83 0.75
H22 -1.56 -1.11 -0.97

**C/N=C(/CCl)c1ccc(C)cc1**

atom x y z
C1 -1.63 1.58 -2.17
N2 -0.59 2.40 -1.57
C3 0.20 1.92 -0.70
C4 1.27 2.83 -0.19
Cl5 1.09 3.12 1.56
C6 0.17 0.54 -0.13
C7 -0.95 0.08 0.56
C8 -0.96 -1.19 1.11
C9 0.14 -2.04 0.99
C10 0.11 -3.42 1.58
C11 1.25 -1.58 0.30
C12 1.27 -0.30 -0.25
H13 -1.51 0.51 -1.98
H14 -1.62 1.76 -3.24
H15 -2.59 1.90 -1.79
H16 1.20 3.79 -0.70
H17 2.26 2.40 -0.33
H18 -1.81 0.73 0.68
H19 -1.84 -1.53 1.66
H20 -0.67 -4.03 1.12
H21 -0.11 -3.38 2.65
H22 1.06 -3.93 1.45
H23 2.12 -2.22 0.19
H24 2.16 0.04 -0.78

**CC(=O)CCOC(=O)/C=C/[SiH3]**

atom x y z
C1 -1.55 -3.44 2.33
C2 -0.57 -3.17 1.21
O3 0.23 -4.01 0.85
C4 -0.64 -1.81 0.57
C5 0.45 -1.62 -0.46
O6 0.30 -0.36 -1.14
C7 0.74 0.72 -0.46
O8 1.20 0.67 0.66
C9 0.56 1.95 -1.26
C10 0.89 3.15 -0.76
Si11 0.70 4.73 -1.71
H12 -2.57 -3.26 1.99
H13 -1.45 -4.46 2.67
H14 -1.35 -2.75 3.15
H15 -1.62 -1.69 0.12
H16 -0.56 -1.05 1.35
H17 1.44 -1.67 0.00
H18 0.38 -2.37 -1.24
H19 0.15 1.83 -2.25
H20 1.29 3.15 0.25
H21 0.16 4.42 -3.04
H22 2.01 5.40 -1.85
H23 -0.21 5.64 -1.00

**COC(CN)(OC)OC(C)=O**

atom x y z
C1 -0.10 1.57 2.20
O2 -0.10 0.31 1.55
C3 0.04 0.37 0.16
C4 -1.12 1.08 -0.51
N5 -2.35 0.34 -0.27
O6 1.19 1.03 -0.23
C7 2.40 0.45 0.24
O8 0.09 -1.02 -0.13
C9 0.07 -1.45 -1.42
C10 -0.08 -2.94 -1.44
O11 0.16 -0.74 -2.38
H12 0.04 1.35 3.26
H13 0.72 2.20 1.85
H14 -1.04 2.10 2.07
H15 -0.92 1.13 -1.58
H16 -1.12 2.11 -0.13
H17 -2.54 0.28 0.72
H18 -3.13 0.80 -0.71
H19 2.59 -0.51 -0.25
H20 2.38 0.30 1.32
H21 3.19 1.15 -0.01
H22 -1.06 -3.20 -1.04
H23 0.02 -3.29 -2.46
H24 0.67 -3.40 -0.80

**NCc1ccc(O)s1**

atom x y z
N1 0.33 -1.01 -2.57
C2 0.78 -1.33 -1.22
C3 0.25 -0.45 -0.13
C4 0.90 0.52 0.57
C5 0.07 1.21 1.51
C6 -1.20 0.74 1.49
O7 -2.29 1.11 2.22
S8 -1.41 -0.54 0.36
H9 0.49 -0.03 -2.76
H10 -0.67 -1.15 -2.65
H11 0.53 -2.37 -1.02
H12 1.87 -1.26 -1.19
H13 1.95 0.74 0.42
H14 0.41 2.01 2.16
H15 -2.02 1.82 2.81

**C#CCC(=O)OC**

atom x y z
C1 -0.26 -1.09 -3.18
C2 -0.33 -0.37 -2.22
C3 -0.44 0.52 -1.07
C4 0.09 -0.09 0.21
O5 0.57 -1.19 0.33
O6 -0.05 0.79 1.22
C7 0.41 0.31 2.48
H8 -0.18 -1.73 -4.02
H9 -1.48 0.81 -0.90
H10 0.11 1.45 -1.25
H11 1.47 0.07 2.43
H12 -0.14 -0.59 2.77
H13 0.23 1.11 3.18

**CC(=O)OCC(=O)O[C@H](C)CS**

atom x y z
C1 -0.07 -2.27 3.40
C2 0.29 -1.22 2.41
O3 -0.30 -0.19 2.22
O4 1.39 -1.57 1.71
C5 1.73 -0.64 0.69
C6 0.65 -0.60 -0.38
O7 -0.13 -1.49 -0.59
O8 0.72 0.55 -1.05
C9 -0.30 0.78 -2.05
C10 0.19 1.94 -2.88
C11 -1.65 1.02 -1.39
S12 -1.66 2.35 -0.15
H13 0.79 -2.51 4.02
H14 -0.90 -1.92 4.01
H15 -0.36 -3.18 2.87
H16 2.66 -1.00 0.25
H17 1.87 0.36 1.09
H18 -0.38 -0.13 -2.65
H19 0.29 2.83 -2.26
H20 -0.51 2.14 -3.68
H21 1.16 1.70 -3.32
H22 -2.02 0.11 -0.93
H23 -2.36 1.33 -2.16
H24 -1.10 1.63 0.83